## Reaction enthalpies from bond strengths (calculated, gas phase, 298.15 K, bond dissociation enthalpies in kcal/mol, ±0.5 kcal/mol)

C#CC(C)CCSC + S (hydrogen sulfide) -> C#CC(C)CCS + CS (methanethiol); broken C-S in C#CC(C)CCSC 73.2, S-H in S (hydrogen sulfide) 90.9; formed C-S in C#CC(C)CCS 75.1, S-H in CS (methanethiol) 86.1; ΔH 164.1 - 161.2 = 2.9 kcal/mol

C#CC(C)CC[N+](=O)[O-] + Cl (hydrogen chloride) -> CCl (chloromethane) + C#CCCC[N+](=O)[O-]; broken C-C in C#CC(C)CC[N+](=O)[O-] 79.4, Cl-H in Cl (hydrogen chloride) 103.0; formed C-Cl in CCl (chloromethane) 83.6, C-H in C#CCCC[N+](=O)[O-] 89.9; ΔH 182.4 - 173.5 = 8.9 kcal/mol

C#CCCC(C)C1CC1 + F (hydrogen fluoride) -> C#CF (fluoroacetylene) + CCC(C)C1CC1; broken C-C in C#CCCC(C)C1CC1 125.7, F-H in F (hydrogen fluoride) 136.3; formed C-F in C#CF (fluoroacetylene) 129.6, C-H in CCC(C)C1CC1 100.9; ΔH 262.0 - 230.5 = 31.5 kcal/mol

C#CCCC(C)N + BrBr (bromine) -> C#CCCC(C)Br + NBr; broken C-N in C#CCCC(C)N 86.4, Br-Br in BrBr (bromine) 46.0; formed C-Br in C#CCCC(C)Br 72.0, N-Br in NBr 52.1; ΔH 132.4 - 124.1 = 8.3 kcal/mol